Calculated acidities (isolated molecules, 298.15 K, ±2 kJ/mol)

**OCCC1CC1C=CC(F)(F)F**

ion formed,atom,deprotonation enthalpy (kJ/mol)
[O-]CCC1CC1C=CC(F)(F)F,O,1544.5

**OCCC1CC1C=C[SiH3]**

ion formed,atom,deprotonation enthalpy (kJ/mol)
[O-]CCC1CC1C=C[SiH3],O,1565.6

**OCCC=CC1CC1c1ccc(C(F)(F)F)cc1**

ion formed,atom,deprotonation enthalpy (kJ/mol)
[O-]CCC=CC1CC1c1ccc(C(F)(F)F)cc1,O,1525.0